Conformers, computed (gas phase, atoms numbered as in the SMILES, hydrogens last, from a machine-learned potential, ±0.004 eV)

CC(=O)c1c(O)cnnc1/C=C\c1ccc(Nc2ncsn2)cc1:

{"conformer": "1", "shape": "C1-C2-C4-C5 -155°; C4-C5-O6-H28 -6°; N9-C10-C11-C12 -124°; C11-C12-C13-C14 -143°; C15-C16-N17-C18 4°; hydrogen bond O6-H···O3 1.69 Å", "energy_above_the_lowest_ev": 0.000}
{"conformer": "2", "shape": "C1-C2-C4-C5 -143°; C4-C5-O6-H28 -8°; N9-C10-C11-C12 -135°; C11-C12-C13-C14 44°; C15-C16-N17-C18 -178°; hydrogen bond O6-H···O3 1.73 Å", "energy_above_the_lowest_ev": 0.025}
{"conformer": "3", "shape": "C1-C2-C4-C5 -154°; C4-C5-O6-H28 -6°; N9-C10-C11-C12 -124°; C11-C12-C13-C14 -143°; C15-C16-N17-C18 3°; hydrogen bond O6-H···O3 1.69 Å", "energy_above_the_lowest_ev": 0.081}
{"conformer": "4", "shape": "C1-C2-C4-C5 -155°; C4-C5-O6-H28 -6°; N9-C10-C11-C12 -124°; C11-C12-C13-C14 -145°; C15-C16-N17-C18 -1°; hydrogen bond O6-H···O3 1.69 Å", "energy_above_the_lowest_ev": 0.081}
{"conformer": "5", "shape": "C1-C2-C4-C5 -168°; C4-C5-O6-H28 -2°; N9-C10-C11-C12 59°; C11-C12-C13-C14 27°; C15-C16-N17-C18 0°; hydrogen bond O6-H···O3 1.66 Å", "energy_above_the_lowest_ev": 0.085}

COC(Br)(CC(N)=O)OC:

{"conformer": "1", "shape": "C1-O2-C3-Br4 -73°; O2-C3-C5-C6 -73°; C3-C5-C6-N7 68°; C5-C6-N7-H16 -18°; O2-C3-O9-C10 175°; hydrogen bond N7-H···O2 2.23 Å", "energy_above_the_lowest_ev": 0.000}
{"conformer": "2", "shape": "C1-O2-C3-Br4 -66°; O2-C3-C5-C6 62°; C3-C5-C6-N7 -28°; C5-C6-N7-H16 17°; O2-C3-O9-C10 49°; hydrogen bond N7-H···O2 2.14 Å", "energy_above_the_lowest_ev": 0.089}
{"conformer": "3", "shape": "C1-O2-C3-Br4 69°; O2-C3-C5-C6 -160°; C3-C5-C6-N7 -66°; C5-C6-N7-H16 16°; O2-C3-O9-C10 -42°", "energy_above_the_lowest_ev": 0.102}